Isomers, computed (gas phase, 298.15 K, ±0.01 eV):

C9H9ClOS

isomer: ΔH relative to the lowest isomer listed (eV)
C=C[C@H](O/C=C/Cl)c1cccs1: 0.030
C=C[C@H](O/C=C\Cl)c1cccs1: 0.000

C3H10N2

NCCCN: 0.179
C[C@H](N)CN: 0.000

C10H18N2

C[C@H]1[C@H](C)[C@@H](N(C)C)C[C@@H]1C#N: 0.000
C[C@H]1[C@H](C)[C@H](C#N)C[C@@H]1N(C)C: 0.011
C[C@H]1[C@H](C)[C@H](N(C)C)C[C@H]1C#N: 0.079
C[C@H]1[C@H](C)[C@H](N(C)C)C[C@@H]1C#N: 0.069

C4H10BO3P

CC(=O)CC[P@H]B(O)O: 0.512
CP(C)C(=O)CB(O)O: 0.000
CP(C)CC(=O)B(O)O: 0.267